A molecule relaxed and distorted, calculated positions (nm). Atoms in the order of the SMILES, hydrogens last

C/N=C(\CCl)C(C)(C)C:

40.2 kJ/mol higher:
atom x y z
C1 -0.1070 0.0588 0.2643
N2 -0.0813 0.0847 0.1253
C3 -0.0164 -0.0058 0.0580
C4 0.0415 -0.1327 0.1191
Cl5 0.1935 -0.1058 0.2023
C6 0.0099 0.0186 -0.0927
C7 -0.0294 0.1564 -0.1289
C8 0.1592 -0.0028 -0.1251
C9 -0.0764 -0.0849 -0.1712
H10 -0.1541 0.1457 0.3054
H11 -0.1666 -0.0287 0.2824
H12 -0.0069 0.0428 0.3228
H13 -0.0269 -0.1764 0.1887
H14 0.0596 -0.2076 0.0455
H15 0.0288 0.2342 -0.0779
H16 -0.0110 0.1754 -0.2364
H17 -0.1309 0.1825 -0.1120
H18 0.1903 -0.1110 -0.1019
H19 0.2188 0.0656 -0.0727
H20 0.1752 0.0086 -0.2312
H21 -0.0581 -0.0689 -0.2776
H22 -0.0523 -0.1873 -0.1418
H23 -0.1780 -0.0667 -0.1520

Relaxed:
atom x y z
C1 -0.1023 0.0592 0.2662
N2 -0.0777 0.0821 0.1244
C3 -0.0129 -0.0047 0.0577
C4 0.0396 -0.1332 0.1178
Cl5 0.1939 -0.1040 0.2045
C6 0.0114 0.0175 -0.0909
C7 -0.0286 0.1588 -0.1314
C8 0.1593 -0.0043 -0.1242
C9 -0.0741 -0.0829 -0.1696
H10 -0.1534 0.1458 0.3070
H11 -0.1662 -0.0280 0.2818
H12 -0.0095 0.0438 0.3215
H13 -0.0295 -0.1741 0.1909
H14 0.0608 -0.2082 0.0424
H15 0.0296 0.2327 -0.0766
H16 -0.0105 0.1720 -0.2382
H17 -0.1336 0.1775 -0.1106
H18 0.1930 -0.1052 -0.1006
H19 0.2223 0.0658 -0.0695
H20 0.1749 0.0117 -0.2310
H21 -0.0570 -0.0695 -0.2764
H22 -0.0494 -0.1863 -0.1452
H23 -0.1800 -0.0670 -0.1496